Bonds broken and formed, calculated (isolated molecules, 298.15 K, bond dissociation enthalpies in kcal/mol, from a machine-learned potential, ±0.5 kcal/mol):

CC(=O)N(C)CB(O)O + Cl → OB(O)CCl + CNC(C)=O; broken C-N in CC(=O)N(C)CB(O)O 87.6, Cl-H in Cl 103.0; formed C-Cl in OB(O)CCl 81.1, N-H in CNC(C)=O 106.9; ΔH 190.6 - 188.0 = 2.6 kcal/mol

CSC(=O)CO + N → NO + CSC(C)=O; broken O-C in CSC(=O)CO 89.3, N-H in N 107.2; formed O-N in NO 63.6, C-H in CSC(C)=O 97.1; ΔH 196.5 - 160.7 = 35.8 kcal/mol